Electron affinities of radicals (computed, isolated molecules, 298.15 K, from a machine-learned potential, ±2 kJ/mol):

| radical | anion | electron affinity (kJ/mol) |
| --- | --- | --- |
| O=C1[N]C(=O)C(C(F)(F)F)C1c1ccncc1 | O=C1[N-]C(=O)C(C(F)(F)F)C1c1ccncc1 | 463 |
| O=C1NC(=O)C(c2ccncc2)[C]1C(F)(F)F | O=C1NC(=O)C(c2ccncc2)[C-]1C(F)(F)F | 325 |
| O=C1NC(=O)C(C(F)(F)F)[C]1c1ccncc1 | O=C1NC(=O)C(C(F)(F)F)[C-]1c1ccncc1 | 303 |
| O=C1NC(=O)C(S)[C]1C1CC1 | O=C1NC(=O)C(S)[C-]1C1CC1 | 216 |
| O=C1NC(=O)C(C2CC2)[C]1S | O=C1NC(=O)C(C2CC2)[C-]1S | 206 |
| O=C1NC(=O)C(C2CC2)C1[S] | O=C1NC(=O)C(C2CC2)C1[S-] | 275 |
| O=C1[N]C(=O)C(C2CC2)C1c1ccc(Cl)cc1 | O=C1[N-]C(=O)C(C2CC2)C1c1ccc(Cl)cc1 | 411 |
| O=C1NC(=O)C(c2ccc(Cl)cc2)[C]1C1CC1 | O=C1NC(=O)C(c2ccc(Cl)cc2)[C-]1C1CC1 | 211 |
| O=C1NC(=O)C(C2CC2)[C]1c1ccc(Cl)cc1 | O=C1NC(=O)C(C2CC2)[C-]1c1ccc(Cl)cc1 | 250 |
| O=C1[N]C(=O)C(C2CCC2)C1B(O)O | O=C1[N-]C(=O)C(C2CCC2)C1B(O)O | 419 |
| O=C1NC(=O)C(B(O)O)[C]1C1CCC1 | O=C1NC(=O)C(B(O)O)[C-]1C1CCC1 | 211 |
| O=C1NC(=O)C(C2CCC2)[C]1B(O)O | O=C1NC(=O)C(C2CCC2)[C-]1B(O)O | 275 |
| [O]B(O)C1C(=O)NC(=O)C1C1CCC1 | O=C1NC(=O)C(C2CCC2)C1B([O-])O | 353 |